## Enthalpies of isomers (calculated, gas phase, 298.15 K)

### C14H11NO2 (±0.7 kcal/mol)

| isomer | ΔH relative to the lowest isomer listed (kcal/mol) |
| --- | --- |
| NC(=O)c1cccc(C(=O)c2ccccc2)c1 | 0.0 |
| Nc1ccc(-c2ccc(-c3ccco3)o2)cc1 | 35.2 |
| O=C(c1ccc(O)cc1)c1cc2c(cn1)CC2 | 43.2 |
| C#Cc1oc(-c2ccccc2)cc1NC(C)=O | 53.1 |
| c1ccc(Cc2cc(-c3ccco3)no2)cc1 | 59.6 |
| C#Cc1ccccc1OC(=O)C1(C#N)CCC1 | 75.0 |
| C=Cc1ccc(-c2ccc([N+](=O)[O-])cc2)cc1 | 83.3 |
| C=Cc1cccc(-c2ccc([N+](=O)[O-])cc2)c1 | 83.4 |

### C15H13ClO2 (±0.8 kcal/mol)

| isomer | ΔH relative to the lowest isomer listed (kcal/mol) |
| --- | --- |
| O=C(O)Cc1cccc(Cc2ccc(Cl)cc2)c1 | 0.0 |
| CC(=O)OCc1cccc(-c2ccc(Cl)cc2)c1 | 5.4 |
| COC(=O)c1cccc(Cc2cccc(Cl)c2)c1 | 8.6 |
| CC(=O)Oc1cc(Cl)cc(Cc2ccccc2)c1 | 9.4 |

### C14H19ClN4O (±0.9 kcal/mol)

| isomer | ΔH relative to the lowest isomer listed (kcal/mol) |
| --- | --- |
| O=C(Nc1nccc(Cl)n1)[C@@H]1CCC[C@@H]2CCN[C@@H]2C1 | 0.0 |
| N#C[C@@]1(Cl)CCN[C@@H]2CCC[C@H]([C@@H](O)c3c[nH]cn3)[C@@H]21 | 14.3 |

### C13H11NO3 (±0.3 kcal/mol)

| isomer | ΔH relative to the lowest isomer listed (kcal/mol) |
| --- | --- |
| N#Cc1ccc([C@@H]2COC(=O)[C@H]2[C@@H]2CO2)cc1 | 0.0 |
| N#Cc1ccc([C@@H]2COC(=O)[C@@H]2[C@H]2CO2)cc1 | 0.2 |
| N#Cc1ccc([C@@H]2COC(=O)[C@@H]2[C@@H]2CO2)cc1 | 0.2 |
| N#Cc1ccc([C@@H]2COC(=O)[C@H]2[C@H]2CO2)cc1 | 0.3 |